Conformers of O=C(Oc1cccnc1)c1ccccc1, computed (isolated molecules, atoms numbered as in the SMILES, hydrogens last, from a machine-learned potential, ±0.1 kcal/mol)

conformer: shape | ΔE (kcal/mol)
1: O1-C2-O3-C4 1°; C2-O3-C4-C5 -57°; O1-C2-C10-C11 -1° | 0.00
2: O1-C2-O3-C4 0°; C2-O3-C4-C5 84°; O1-C2-C10-C11 2° | 0.30
3: O1-C2-O3-C4 -2°; C2-O3-C4-C5 119°; O1-C2-C10-C11 -2° | 0.36
4: O1-C2-O3-C4 0°; C2-O3-C4-C5 -123°; O1-C2-C10-C11 177° | 0.41